Calculated positions (Å), relaxed molecules. Atoms in the order of the SMILES, hydrogens last

atom x y z
C1 -1.019 2.012 3.275
C2 -0.673 1.184 2.129
C3 -0.382 0.519 1.163
C4 -0.044 -0.279 0.030
C5 -0.231 -1.663 0.036
C6 0.126 -2.354 -1.109
N7 0.629 -1.743 -2.187
C8 0.748 -0.440 -2.058
N9 1.310 0.267 -3.263
O10 1.426 1.476 -3.186
O11 1.602 -0.428 -4.217
N12 0.458 0.347 -1.047
H13 -1.435 1.408 4.079
H14 -1.755 2.761 2.987
H15 -0.137 2.527 3.648
H16 -0.636 -2.163 0.901
H17 0.012 -3.427 -1.177

Bonds of each atom but hydrogen, with their lengths:
C1: C2 1.456, H13 1.088, H14 1.089, H15 1.087
C2: C1 1.456, C3 1.208
C3: C2 1.208, C4 1.426
C4: C3 1.426, C5 1.397, N12 1.343
C5: C4 1.397, C6 1.384, H16 1.078
C6: C5 1.384, N7 1.337, H17 1.081
N7: C6 1.337, C8 1.315
C8: N7 1.315, N9 1.506, N12 1.314
N9: C8 1.506, O10 1.217, O11 1.216
O10: N9 1.217
O11: N9 1.216
N12: C4 1.343, C8 1.314

Double bond: N9=O10
Triple bond: C2#C3
Aromatic bonds: C4:C5, C4:N12, C5:C6, C6:N7, N7:C8, C8:N12

SMILES: CC#Cc1ccnc([N+](=O)[O-])n1


atom x y z
C1 -2.714 -0.036 0.348
C2 -2.884 0.567 -0.828
C3 -1.819 0.778 -1.875
C4 -0.441 0.292 -1.526
C5 0.314 0.832 -0.563
O6 -0.108 1.855 0.239
C7 1.695 0.392 -0.210
C8 1.765 -0.200 1.178
C9 1.295 -1.610 1.379
C10 2.764 -1.283 1.461
H11 -3.537 -0.140 1.040
H12 -1.755 -0.443 0.638
H13 -3.864 0.958 -1.081
H14 -2.150 0.302 -2.800
H15 -1.786 1.849 -2.106
H16 -0.019 -0.529 -2.087
H17 -1.065 1.933 0.169
H18 2.372 1.247 -0.281
H19 2.023 -0.349 -0.940
H20 1.558 0.494 1.980
H21 0.779 -1.856 2.294
H22 0.948 -2.142 0.503
H23 3.393 -1.603 0.644
H24 3.234 -1.308 2.433

Bonds of each atom but hydrogen, with their lengths:
C1: C2 1.332, H11 1.080, H12 1.081
C2: C1 1.332, C3 1.508, H13 1.085
C3: C2 1.508, C4 1.502, H14 1.092, H15 1.096
C4: C3 1.502, C5 1.338, H16 1.080
C5: C4 1.338, O6 1.367, C7 1.492
O6: C5 1.367, H17 0.963
C7: C5 1.492, C8 1.511, H18 1.093, H19 1.091
C8: C7 1.511, C9 1.500, C10 1.500, H20 1.081
C9: C8 1.500, C10 1.507, H21 1.079, H22 1.082
C10: C8 1.500, C9 1.507, H23 1.080, H24 1.080

Double bonds: C1=C2, C4=C5

SMILES: C=CC/C=C(\O)CC1CC1